Bond lengths and angles (calculated, gas phase, atoms numbered as in the SMILES, hydrogens last)

C[Si](C)(C)/C(O)=C\C(=O)CCN

bond	length (Å)
C1-Si2	1.861
Si2-C3	1.861
Si2-C4	1.886
Si2-C5	1.914
C5-O6	1.363
C5=C7	1.350
C7-C8	1.457
C8=O9	1.227
C8-C10	1.511
C10-C11	1.516
C11-N12	1.461

angle	value (degrees)
C1-Si2-C3	115.2
C1-Si2-C4	106.3
C1-Si2-C5	112.7
C3-Si2-C4	106.2
C3-Si2-C5	112.6
C4-Si2-C5	102.5
Si2-C5-O6	116.8
Si2-C5-C7	127.3
O6-C5-C7	115.8
C5-C7-C8	121.5
C7-C8-O9	122.1
C7-C8-C10	116.5
O9-C8-C10	121.3
C8-C10-C11	113.5

C[Si](C)(C)/C(O)=C/C(=O)CN

bond	length (Å)
C1-Si2	1.864
Si2-C3	1.862
Si2-C4	1.862
Si2-C5	1.894
C5-O6	1.341
C5=C7	1.363
C7-C8	1.449
C8=O9	1.236
C8-C10	1.519
C10-N11	1.445

angle	value (degrees)
C1-Si2-C3	111.4
C1-Si2-C4	111.4
C1-Si2-C5	108.5
C3-Si2-C4	110.8
C3-Si2-C5	107.1
C4-Si2-C5	107.4
Si2-C5-O6	113.5
Si2-C5-C7	125.0
O6-C5-C7	121.6
C5-C7-C8	121.8
C7-C8-O9	122.2
C7-C8-C10	117.7
O9-C8-C10	120.0
C8-C10-N11	116.0

C[Si](C)(C)/C(O)=C\C(=O)COC(F)(F)F

bond	length (Å)
C1-Si2	1.860
Si2-C3	1.860
Si2-C4	1.884
Si2-C5	1.918
C5-O6	1.358
C5=C7	1.354
C7-C8	1.447
C8=O9	1.224
C8-C10	1.517
C10-O11	1.431
O11-C12	1.338
C12-F13	1.319
C12-F14	1.338
C12-F15	1.337

angle	value (degrees)
C1-Si2-C3	115.2
C1-Si2-C4	106.7
C1-Si2-C5	112.4
C3-Si2-C4	106.7
C3-Si2-C5	112.3
C4-Si2-C5	102.4
Si2-C5-O6	116.7
Si2-C5-C7	127.9
O6-C5-C7	115.5
C5-C7-C8	120.2
C7-C8-O9	124.1
C7-C8-C10	119.7
O9-C8-C10	116.2
C8-C10-O11	110.6

C[Si](C)(C)/C(O)=C/C(=O)COc1ccccc1

bond	length (Å)
C1-Si2	1.863
Si2-C3	1.862
Si2-C4	1.862
Si2-C5	1.895
C5-O6	1.338
C5=C7	1.365
C7-C8	1.440
C8=O9	1.238
C8-C10	1.520
C10-O11	1.410
O11-C12	1.367
C12:C13	1.391
C13:C14	1.395
C14:C15	1.386
C15:C16	1.394
C16:C17	1.385
C17:C12	1.395

angle	value (degrees)
C1-Si2-C3	111.7
C1-Si2-C4	111.6
C1-Si2-C5	108.3
C3-Si2-C4	110.9
C3-Si2-C5	107.4
C4-Si2-C5	106.8
Si2-C5-O6	113.9
Si2-C5-C7	124.4
O6-C5-C7	121.7
C5-C7-C8	121.1
C7-C8-O9	123.2
C7-C8-C10	119.6
O9-C8-C10	117.3
C8-C10-O11	114.6

C[Si](C)(C)/C(O)=C\C(=O)Cc1ccc(C#N)cc1

bond	length (Å)
C1-Si2	1.861
Si2-C3	1.860
Si2-C4	1.884
Si2-C5	1.917
C5-O6	1.360
C5=C7	1.351
C7-C8	1.454
C8=O9	1.224
C8-C10	1.520
C10-C11	1.508
C11:C12	1.393
C12:C13	1.388
C13:C14	1.394
C14-C15	1.434
C15#N16	1.158
C14:C17	1.397
C17:C18	1.385
C18:C11	1.397

angle	value (degrees)
C1-Si2-C3	115.2
C1-Si2-C4	106.7
C1-Si2-C5	111.9
C3-Si2-C4	106.8
C3-Si2-C5	112.6
C4-Si2-C5	102.5
Si2-C5-O6	116.9
Si2-C5-C7	127.4
O6-C5-C7	115.7
C5-C7-C8	121.5
C7-C8-O9	123.1
C7-C8-C10	116.8
O9-C8-C10	120.0
C8-C10-C11	108.7

C[Si](C)(C)/C(O)=C\C(=O)Cc1ccco1

bond	length (Å)
C1-Si2	1.886
Si2-C3	1.861
Si2-C4	1.862
Si2-C5	1.915
C5-O6	1.362
C5=C7	1.350
C7-C8	1.455
C8=O9	1.223
C8-C10	1.524
C10-C11	1.483
C11:C12	1.357
C12:C13	1.433
C13:C14	1.354
C14:O15	1.360
O15:C11	1.363

angle	value (degrees)
C1-Si2-C3	106.3
C1-Si2-C4	106.2
C1-Si2-C5	102.4
C3-Si2-C4	115.3
C3-Si2-C5	112.6
C4-Si2-C5	112.7
Si2-C5-O6	116.9
Si2-C5-C7	127.3
O6-C5-C7	115.8
C5-C7-C8	120.9
C7-C8-O9	122.8
C7-C8-C10	117.2
O9-C8-C10	119.9
C8-C10-C11	113.5